**Bond dissociation enthalpies (computed, gas phase, 298.15 K, ±2 kJ/mol)**

O=S(=O)(O)Cc1ccccc1

bond: radicals formed | bond dissociation enthalpy (kJ/mol)
- O-S: O=[S](=O)Cc1ccccc1 + [OH] | 378
- C-S: O=[S](=O)O + [CH2]c1ccccc1 | 282
- C-C: [CH2]S(=O)(=O)O + [c]1ccccc1 | 446
- O-H: [O]S(=O)(=O)Cc1ccccc1 + [H] | 456
- C-H: O=S(=O)(O)[CH]c1ccccc1 + [H] | 385
- C-H: O=S(=O)(O)Cc1[c]cccc1 + [H] | 474
- C-H: O=S(=O)(O)Cc1c[c]ccc1 + [H] | 473
- C-H: O=S(=O)(O)Cc1cc[c]cc1 + [H] | 473

NC1CCC(=O)C(CO)C1

- C-N: [NH2] + O=C1CC[CH]CC1CO | 363
- C-C: NC1C[CH]C(=O)CC1 + [CH2]O | 336
- C-O: [CH2]C1CC(N)CCC1=O + [OH] | 404
- N-H: [NH]C1CCC(=O)C(CO)C1 + [H] | 422
- C-H: N[C]1CCC(=O)C(CO)C1 + [H] | 382
- C-H: NC1[CH]CC(=O)C(CO)C1 + [H] | 417
- C-H: NC1C[CH]C(=O)C(CO)C1 + [H] | 383
- C-H: NC1CCC(=O)[C](CO)C1 + [H] | 378
- C-H: NC1CCC(=O)C([CH]O)C1 + [H] | 399
- O-H: NC1CCC(=O)C(C[O])C1 + [H] | 447
- C-H: NC1[CH]C(CO)C(=O)CC1 + [H] | 416

N=C(CCO)CC(F)F

- C-C: N=[C]CC(F)F + [CH2]CO | 380
- C-C: [CH2]C(=N)CC(F)F + [CH2]O | 328
- C-O: [CH2]CC(=N)CC(F)F + [OH] | 402
- C-C: N=[C]CCO + [CH2]C(F)F | 371
- C-C: [CH2]C(=N)CCO + F[CH]F | 353
- C-F: N=C(C[CH]F)CCO + [F] | 500
- N-H: [N]=C(CCO)CC(F)F + [H] | 387
- C-H: N=C([CH]CO)CC(F)F + [H] | 378
- C-H: N=C(C[CH]O)CC(F)F + [H] | 397
- O-H: N=C(CC[O])CC(F)F + [H] | 446
- C-H: N=C([CH]C(F)F)CCO + [H] | 395
- C-H: N=C(CCO)C[C](F)F + [H] | 421

C=CCC(=NO)OC(F)(F)F

- C-C: [CH]=C + [CH2]C(=NO)OC(F)(F)F | 372
- C-C: [CH2]C=C + ON=[C]OC(F)(F)F | 366
- N-O: C=CCC(=[N])OC(F)(F)F + [OH] | 263
- C-O: C=CC[C]=NO + [O]C(F)(F)F | 433
- C-O: C=CCC([O])=NO + F[C](F)F | 291
- C-F: C=CCC(=NO)O[C](F)F + [F] | 530
- C-H: [CH]=CCC(=NO)OC(F)(F)F + [H] | 467
- C-H: C=[C]CC(=NO)OC(F)(F)F + [H] | 456
- C-H: C=C[CH]C(=NO)OC(F)(F)F + [H] | 330
- O-H: C=CCC(=N[O])OC(F)(F)F + [H] | 371

C=CCCC(C=C)CC=C

- C-C: [CH]=C + [CH2]CC(C=C)CC=C | 422
- C-C: [CH2]C=C + [CH2]C(C=C)CC=C | 316
- C-C: [CH2]CC=C + C=C[CH]CC=C | 313
- C-C: C=CC[CH]CCC=C + [CH]=C | 417
- C-C: C=C[CH]CCC=C + [CH2]C=C | 252
- C-C: [CH2]C(C=C)CCC=C + [CH]=C | 422
- C-H: [CH]=CCCC(C=C)CC=C + [H] | 464
- C-H: C=[C]CCC(C=C)CC=C + [H] | 448
- C-H: C=C[CH]CC(C=C)CC=C + [H] | 357
- C-H: C=CC[CH]C(C=C)CC=C + [H] | 416
- C-H: C=CCC[C](C=C)CC=C + [H] | 352
- C-H: C=[C]C(CC=C)CCC=C + [H] | 452
- C-H: [CH]=CC(CC=C)CCC=C + [H] | 467
- C-H: C=C[CH]C(C=C)CCC=C + [H] | 362
- C-H: C=[C]CC(C=C)CCC=C + [H] | 449
- C-H: [CH]=CCC(C=C)CCC=C + [H] | 463

CC(=O)C(F)Cl

- C-C: [CH3] + O=[C]C(F)Cl | 370
- C-C: C[C]=O + F[CH]Cl | 337
- C-F: CC(=O)[CH]Cl + [F] | 422
- C-Cl: CC(=O)[CH]F + [Cl] | 310
- C-H: [CH2]C(=O)C(F)Cl + [H] | 402
- C-H: CC(=O)[C](F)Cl + [H] | 381

N#CC1CCC(Cl)N1

- C-C: [C]#N + ClC1CC[CH]N1 | 463
- C-Cl: N#CC1CC[CH]N1 + [Cl] | 341
- C-H: N#C[C]1CCC(Cl)N1 + [H] | 343
- C-H: N#CC1[CH]CC(Cl)N1 + [H] | 415
- C-H: N#CC1C[CH]C(Cl)N1 + [H] | 407
- C-H: N#CC1CC[C](Cl)N1 + [H] | 398
- N-H: N#CC1CCC(Cl)[N]1 + [H] | 421

COc1cccc(C(=O)NCO)c1

- C-O: [CH3] + [O]c1cccc(C(=O)NCO)c1 | 279
- C-O: C[O] + O=C(NCO)c1c[c]ccc1 | 430
- C-C: COc1c[c]ccc1 + O=[C]NCO | 432
- C-N: COc1cccc([C]=O)c1 + [NH]CO | 409
- C-N: COc1cccc(C([NH])=O)c1 + [CH2]O | 406
- C-O: [CH2]NC(=O)c1cccc(OC)c1 + [OH] | 388
- C-H: [CH2]Oc1cccc(C(=O)NCO)c1 + [H] | 411
- C-H: COc1[c]ccc(C(=O)NCO)c1 + [H] | 475
- C-H: COc1c[c]cc(C(=O)NCO)c1 + [H] | 472
- C-H: COc1cc[c]c(C(=O)NCO)c1 + [H] | 470
- N-H: COc1cccc(C(=O)[N]CO)c1 + [H] | 450
- C-H: COc1cccc(C(=O)N[CH]O)c1 + [H] | 387
- O-H: COc1cccc(C(=O)NC[O])c1 + [H] | 452
- C-H: COc1[c]c(C(=O)NCO)ccc1 + [H] | 470